Calculated enthalpies of isomers (isolated molecules, 298.15 K, from a machine-learned potential, ±2 kJ/mol):

**C8H11N3O3**

| isomer | ΔH relative to the lowest isomer listed (kJ/mol) |
| --- | --- |
| CC(C)c1nc([N+](=O)[O-])c(N)cc1O | 253.7 |
| CCOc1ncnc(OC)c1C(N)=O | 0.0 |
| CC(=O)O[C@@H]1CCC[C@H]1C(=O)N=[N+]=[N-] | 109.9 |
| NC(=O)[C@@H]1CCCc2nnoc2OC1 | 170.7 |
| COC(=O)c1c(C(C)=O)ncn1CN | 9.8 |
| COc1cnnc(C(=O)O)c1N(C)C | 176.3 |

**C10H8OS**

| isomer | ΔH relative to the lowest isomer listed (kJ/mol) |
| --- | --- |
| C#CCC(=O)c1cccc(S)c1 | 126.9 |
| Sc1cccc(-c2ccco2)c1 | 0.0 |
| C#Cc1cccc(C(=O)CS)c1 | 118.5 |